Calculated reaction enthalpies from bond strengths (isolated molecules, 298.15 K, bond dissociation enthalpies in kcal/mol, machine-learned potential, ±0.4 kcal/mol):

Nc1nc(Cl)cs1 + [H][H] -> Cl + Nc1nccs1
Broken: Cl-C in Nc1nc(Cl)cs1 97.0, H-H in [H][H] 104.1
Formed: Cl-H in Cl 103.0, C-H in Nc1nccs1 114.2
ΔH = 201.1 - 217.2 = -16.1 kcal/mol